**Computed conformers (gas phase, atoms numbered as in the SMILES, hydrogens last, machine-learned potential, ±0.004 eV)**

**NC(=O)C(=O)CCF**

conformer	shape	relative energy (eV)
1	H9-N1-C2-O3 -1°; N1-C2-C4-O5 2°; C2-C4-C6-C7 167°; C4-C6-C7-F8 -71°	0.000
2	H9-N1-C2-O3 180°; N1-C2-C4-O5 0°; C2-C4-C6-C7 180°; C4-C6-C7-F8 180°	0.001
3	H9-N1-C2-O3 -177°; N1-C2-C4-O5 -7°; C2-C4-C6-C7 -67°; C4-C6-C7-F8 -59°	0.002
4	H9-N1-C2-O3 179°; N1-C2-C4-O5 2°; C2-C4-C6-C7 -74°; C4-C6-C7-F8 -177°	0.045

**NC(=O)C(=O)C[SiH3]**

conformer	shape	relative energy (eV)
1	H8-N1-C2-O3 -179°; N1-C2-C4-O5 -1°; C2-C4-C6-Si7 -86°	0.000
2	H8-N1-C2-O3 -180°; N1-C2-C4-O5 0°; C2-C4-C6-Si7 180°	0.081

**NC(=O)CC(=O)C(F)(F)F**

conformer	shape	relative energy (eV)
1	H11-N1-C2-O3 170°; N1-C2-C4-C5 31°; C2-C4-C5-O6 -29°; C4-C5-C7-F8 -66°; hydrogen bond N1-H···O6 2.03 Å	0.000
2	H11-N1-C2-O3 3°; N1-C2-C4-C5 -169°; C2-C4-C5-O6 -106°; C4-C5-C7-F8 -141°	0.101
3	H11-N1-C2-O3 -3°; N1-C2-C4-C5 167°; C2-C4-C5-O6 110°; C4-C5-C7-F8 12°	0.102
4	H11-N1-C2-O3 6°; N1-C2-C4-C5 117°; C2-C4-C5-O6 -99°; C4-C5-C7-F8 18°	0.150